Bond lengths and angles (calculated, gas phase, atoms numbered as in the SMILES, hydrogens last)

**CC(=O)[C@@H]1CC[C@@H](S)C[C@@H]1Cl**

bond: length (Å)
C1-C2: 1.508
C2=O3: 1.209
C2-C4: 1.524
C4-C5: 1.522
C5-C6: 1.525
C6-C7: 1.523
C7-S8: 1.814
C7-C9: 1.523
C9-C10: 1.522
C10-Cl11: 1.804
C10-C4: 1.527

angle: value (degrees)
C1-C2-O3: 121.6
C1-C2-C4: 117.4
O3-C2-C4: 121.0
C2-C4-C5: 112.2
C2-C4-C10: 112.4
C5-C4-C10: 112.1
C4-C5-C6: 111.3
C5-C6-C7: 111.0
C6-C7-S8: 112.7
C6-C7-C9: 110.8
S8-C7-C9: 111.6
C7-C9-C10: 112.4
C9-C10-Cl11: 109.7
C9-C10-C4: 112.0

**CC(=O)[C@@H]1CC[C@@H](S)C[C@H]1Cl**

bond: length (Å)
C1-C2: 1.500
C2=O3: 1.211
C2-C4: 1.524
C4-C5: 1.534
C5-C6: 1.524
C6-C7: 1.524
C7-S8: 1.818
C7-C9: 1.525
C9-C10: 1.518
C10-Cl11: 1.799
C10-C4: 1.520

angle: value (degrees)
C1-C2-O3: 122.9
C1-C2-C4: 117.2
O3-C2-C4: 119.9
C2-C4-C5: 109.1
C2-C4-C10: 110.1
C5-C4-C10: 109.5
C4-C5-C6: 111.8
C5-C6-C7: 110.4
C6-C7-S8: 107.8
C6-C7-C9: 110.5
S8-C7-C9: 111.8
C7-C9-C10: 110.2
C9-C10-Cl11: 109.2
C9-C10-C4: 112.1